Calculated reaction energies (isolated molecules, 298.15 K, machine-learned potential, ±0.03 eV)

| reaction | type | ΔH (eV) | ΔG (eV) | log10 K |
| --- | --- | --- | --- | --- |
| CC(=O)CC(=O)C=CCS(C)(=O)=O + hydrogen, [H][H] = CC(=O)CC(=O)CCCS(C)(=O)=O | hydrogenation of the C=C bond | -1.221 | -0.860 | 14.5 |